Computed positions (Å) and forces (eV/Å, ±0.009), distorted molecules. Atoms in the order of the SMILES, hydrogens last

COC(=O)/C=C\[C@H](O)C(F)F:

Energy above the relaxed shape: 8.35 eV

atom x y z Fx Fy Fz
C1 -2.32 -0.55 2.80 5.31 0.87 5.64
O2 -0.83 -0.32 2.68 0.34 1.23 -5.06
C3 -0.46 -0.14 1.31 -4.43 -3.96 -2.74
O4 -1.26 -0.59 0.32 2.41 2.53 5.59
C5 0.89 0.24 1.01 -7.13 -0.99 -9.89
C6 1.30 0.39 -0.27 0.21 1.46 0.51
C7 0.29 0.16 -1.52 18.14 -5.28 -0.89
O8 0.21 -1.09 -1.57 3.23 -4.47 -5.06
C9 1.53 0.56 -2.78 -14.02 2.69 0.28
F10 1.45 1.92 -2.65 2.37 0.78 0.01
F11 2.53 -0.08 -2.64 6.45 -2.52 0.31
H12 -2.47 -1.55 2.57 -0.77 -1.54 0.07
H13 -2.92 0.14 2.38 -1.67 2.25 -2.15
H14 -2.09 -0.15 3.92 -2.47 -1.89 -1.64
H15 1.39 0.31 1.73 8.00 1.38 10.36
H16 2.37 0.75 -0.40 -1.27 -0.65 -0.01
H17 -0.21 0.85 -1.40 -11.08 11.36 0.82
H18 -0.50 -1.39 -1.18 -5.96 -2.69 3.46
H19 0.80 0.41 -3.67 2.34 -0.57 0.38

COc1ccc([C@H]2C[C@H]2C=O)cc1:

Energy above the relaxed shape: 5.31 eV

atom x y z Fx Fy Fz
C1 -3.43 2.54 -1.05 4.30 -6.38 -0.59
O2 -2.29 2.62 -0.17 -3.99 4.53 -1.26
C3 -1.67 1.56 0.09 7.48 0.67 2.76
C4 -0.39 1.81 0.79 -0.19 -4.71 0.64
C5 0.51 0.79 1.20 -3.66 -0.02 -4.15
C6 0.32 -0.49 0.56 2.47 -1.96 4.15
C7 1.25 -1.67 1.08 0.68 2.55 -10.65
C8 1.58 -2.72 -0.16 3.21 0.53 9.91
C9 2.69 -1.65 0.53 -4.22 -1.66 -0.83
C10 3.02 -0.59 -0.34 5.72 5.01 -3.24
O11 4.24 0.01 -0.41 -6.08 -3.17 0.62
C12 -0.82 -0.79 -0.07 -1.08 3.10 -1.82
C13 -1.63 0.38 -0.42 -5.30 -7.31 -4.11
H14 -3.07 2.10 -2.03 -0.56 0.95 0.88
H15 -4.09 1.83 -0.63 -0.90 -1.10 0.46
H16 -3.93 3.36 -1.11 -2.30 5.72 -0.43
H17 -0.32 2.60 1.38 0.32 4.39 2.02
H18 1.33 0.92 1.80 1.68 0.66 1.31
H19 1.12 -2.03 1.94 -0.98 -2.60 6.19
H20 1.76 -3.75 0.17 -0.09 0.73 -0.58
H21 1.28 -2.48 -1.03 -2.11 1.55 -5.86
H22 3.32 -2.14 1.18 1.92 -0.46 0.81
H23 2.25 -0.16 -1.17 1.38 -1.20 2.13
H24 -1.03 -1.71 -0.59 -0.06 -0.44 0.14
H25 -2.60 0.08 -1.10 2.37 0.63 1.49

N=C(C[C@H]1CO1)OC[N+](=O)[O-]:

Energy above the relaxed shape: 0.63 eV

atom x y z Fx Fy Fz
N1 0.03 -1.37 0.67 -0.01 -0.08 0.02
C2 0.49 -0.20 0.65 0.40 -0.41 -0.39
C3 -0.01 1.03 1.35 0.04 0.07 -0.04
C4 -1.46 1.33 1.07 0.00 -0.02 -0.02
C5 -2.17 0.85 -0.11 -0.01 0.00 0.01
O6 -2.38 0.25 1.17 -0.01 0.00 0.01
O7 1.61 0.08 -0.09 1.30 0.22 -0.63
C8 2.21 -0.93 -0.89 -9.39 -2.81 4.03
N9 1.26 -1.16 -2.10 1.15 0.42 -0.34
O10 0.34 -0.41 -2.33 0.10 -0.21 0.30
O11 1.63 -2.09 -2.80 -0.21 -0.16 -0.02
H12 -0.81 -1.41 1.24 0.02 -0.02 -0.02
H13 0.12 0.90 2.42 0.00 -0.02 0.00
H14 0.59 1.88 1.04 -0.01 -0.01 0.01
H15 -1.82 2.25 1.53 0.00 0.01 0.01
H16 -3.01 1.42 -0.49 0.00 0.01 0.00
H17 -1.65 0.23 -0.83 0.01 -0.01 -0.01
H18 3.09 -0.70 -1.20 5.83 1.80 -2.08
H19 2.07 -1.92 -0.34 0.78 1.23 -0.84

C#CC[C@H]1C[C@@H]1OC(C)=O:

Energy above the relaxed shape: 4.28 eV

atom x y z Fx Fy Fz
C1 -2.75 2.44 -0.03 -0.01 0.12 -0.35
C2 -1.92 1.82 0.55 0.64 -1.98 4.16
C3 -1.18 1.17 1.76 -6.22 -7.71 -7.32
C4 -0.54 -0.14 0.99 -2.65 0.19 -0.63
C5 -1.59 -0.96 0.07 7.24 -2.25 1.46
C6 -0.27 -0.28 -0.55 -1.68 -1.14 3.42
O7 0.84 -1.13 -0.86 0.63 2.69 -0.21
C8 2.16 -0.29 -0.72 -3.32 -5.92 -0.94
C9 3.17 -1.37 -1.24 0.29 3.47 2.98
O10 2.08 0.76 -0.24 1.20 1.98 0.38
H11 -3.36 2.89 -0.68 -1.75 1.39 -1.79
H12 -0.51 1.76 1.65 9.07 7.47 1.82
H13 -1.78 0.80 2.51 -0.83 0.27 1.76
H14 0.07 -0.71 1.71 -0.18 -0.12 -0.82
H15 -2.49 -0.59 -0.23 -2.42 1.04 -0.56
H16 -1.38 -2.08 0.21 -0.94 1.66 -0.42
H17 -0.53 0.59 -1.14 0.67 -0.01 -0.38
H18 3.39 -2.08 -0.42 -0.36 0.24 -0.84
H19 2.81 -1.71 -2.15 -0.79 -1.21 -1.43
H20 3.99 -0.71 -1.41 1.43 -0.19 -0.31